# Proton affinities (computed, isolated molecules, 298.15 K, ±2 kJ/mol)

## C#CC1CCCC(C(C)=O)O1

ion formed: atom; proton affinity (kJ/mol)
C#CC1CCCC(C(C)=[OH+])O1: O; 869
C#CC1CCCC(C(C)=O)[OH+]1: O; 845

## C#CC1CCCC(C(C)C)O1

C#CC1CCCC(C(C)C)[OH+]1: O; 852

## C#CC1CCCC(C(N)=O)O1

C#CC1CCCC(C(N)=[OH+])O1: O; 897

## C#CC1CCCC(C=C)O1

C#CC1CCCC(C=C)[OH+]1: O; 846

## C#CC1CCCC(C=O)O1

C#CC1CCCC(C=[OH+])O1: O; 829
C#CC1CCCC(C=O)[OH+]1: O; 825

## C#CC1CCCC(CN)O1

C#CC1CCCC(C[NH3+])O1: N; 949